**Effects of one substituent, computed (isolated molecules, 298.15 K, from a machine-learned potential, ±2 kJ/mol)**

**Bond dissociation enthalpy**

{"substituent": "cyclopropyl", "molecule": "OCCNc1cccc(C2CC2)c1", "product": "OCC[N]c1cccc(C2CC2)c1 + [H]", "bond_dissociation_enthalpy_kj_per_mol": 361.5}
{"substituent": "amino", "molecule": "Nc1cccc(NCCO)c1", "product": "Nc1cccc([N]CCO)c1 + [H]", "bond_dissociation_enthalpy_kj_per_mol": 362.2}
{"substituent": "H", "molecule": "OCCNc1ccccc1", "product": "OCC[N]c1ccccc1 + [H]", "bond_dissociation_enthalpy_kj_per_mol": 363.6}
{"substituent": "dimethylamino", "molecule": "CN(C)c1cccc(NCCO)c1", "product": "CN(C)c1cccc([N]CCO)c1 + [H]", "bond_dissociation_enthalpy_kj_per_mol": 363.7}
{"substituent": "hydroxy", "molecule": "OCCNc1cccc(O)c1", "product": "OCC[N]c1cccc(O)c1 + [H]", "bond_dissociation_enthalpy_kj_per_mol": 365.0}
{"substituent": "vinyl", "molecule": "C=Cc1cccc(NCCO)c1", "product": "C=Cc1cccc([N]CCO)c1 + [H]", "bond_dissociation_enthalpy_kj_per_mol": 365.4}
{"substituent": "acetoxy", "molecule": "CC(=O)Oc1cccc(NCCO)c1", "product": "CC(=O)Oc1cccc([N]CCO)c1 + [H]", "bond_dissociation_enthalpy_kj_per_mol": 366.5}
{"substituent": "acetyl", "molecule": "CC(=O)c1cccc(NCCO)c1", "product": "CC(=O)c1cccc([N]CCO)c1 + [H]", "bond_dissociation_enthalpy_kj_per_mol": 367.3}
{"substituent": "methoxycarbonyl", "molecule": "COC(=O)c1cccc(NCCO)c1", "product": "COC(=O)c1cccc([N]CCO)c1 + [H]", "bond_dissociation_enthalpy_kj_per_mol": 367.6}
{"substituent": "chloro", "molecule": "OCCNc1cccc(Cl)c1", "product": "OCC[N]c1cccc(Cl)c1 + [H]", "bond_dissociation_enthalpy_kj_per_mol": 368.3}
{"substituent": "bromo", "molecule": "OCCNc1cccc(Br)c1", "product": "OCC[N]c1cccc(Br)c1 + [H]", "bond_dissociation_enthalpy_kj_per_mol": 368.4}
{"substituent": "nitro", "molecule": "O=[N+]([O-])c1cccc(NCCO)c1", "product": "O=[N+]([O-])c1cccc([N]CCO)c1 + [H]", "bond_dissociation_enthalpy_kj_per_mol": 374.9}

{"substituent": "H", "molecule": "CC=C=CC1CO1", "product": "C[C]=C=CC1CO1 + [H]", "bond_dissociation_enthalpy_kj_per_mol": 361.0}
{"substituent": "2-oxopropyl", "molecule": "CC(=O)CCC=C=CC1CO1", "product": "CC(=O)CC[C]=C=CC1CO1 + [H]", "bond_dissociation_enthalpy_kj_per_mol": 363.6}
{"substituent": "mercapto", "molecule": "SCC=C=CC1CO1", "product": "SC[C]=C=CC1CO1 + [H]", "bond_dissociation_enthalpy_kj_per_mol": 367.5}
{"substituent": "amino", "molecule": "NCC=C=CC1CO1", "product": "NC[C]=C=CC1CO1 + [H]", "bond_dissociation_enthalpy_kj_per_mol": 368.1}
{"substituent": "bromo", "molecule": "BrCC=C=CC1CO1", "product": "BrC[C]=C=CC1CO1 + [H]", "bond_dissociation_enthalpy_kj_per_mol": 370.6}
{"substituent": "methoxy", "molecule": "COCC=C=CC1CO1", "product": "COC[C]=C=CC1CO1 + [H]", "bond_dissociation_enthalpy_kj_per_mol": 371.5}

**Proton affinity**

{"substituent": "trifluoromethyl", "molecule": "CSCS(=O)(=O)NCC(F)(F)F", "product": "CSCS(=O)(=[OH+])NCC(F)(F)F", "proton_affinity_kj_per_mol": 787.6}
{"substituent": "nitro", "molecule": "CSCS(=O)(=O)NC[N+](=O)[O-]", "product": "CSCS(=O)(=[OH+])NC[N+](=O)[O-]", "proton_affinity_kj_per_mol": 803.8}
{"substituent": "mercapto", "molecule": "CSCS(=O)(=O)NCS", "product": "CSCS(=O)(=[OH+])NCS", "proton_affinity_kj_per_mol": 812.8}
{"substituent": "ethynyl", "molecule": "C#CCNS(=O)(=O)CSC", "product": "C#CCNS(=O)(=[OH+])CSC", "proton_affinity_kj_per_mol": 814.2}
{"substituent": "H", "molecule": "CNS(=O)(=O)CSC", "product": "CNS(=O)(=[OH+])CSC", "proton_affinity_kj_per_mol": 815.5}
{"substituent": "methyl", "molecule": "CCNS(=O)(=O)CSC", "product": "CCNS(=O)(=[OH+])CSC", "proton_affinity_kj_per_mol": 825.2}
{"substituent": "ethyl", "molecule": "CCCNS(=O)(=O)CSC", "product": "CCCNS(=O)(=[OH+])CSC", "proton_affinity_kj_per_mol": 828.1}
{"substituent": "tert-butyl", "molecule": "CSCS(=O)(=O)NCC(C)(C)C", "product": "CSCS(=O)(=[OH+])NCC(C)(C)C", "proton_affinity_kj_per_mol": 830.8}
{"substituent": "methylsulfonyl", "molecule": "CSCS(=O)(=O)NCS(C)(=O)=O", "product": "CSCS(=O)(=[OH+])NCS(C)(=O)=O", "proton_affinity_kj_per_mol": 832.5}
{"substituent": "cyclopropyl", "molecule": "CSCS(=O)(=O)NCC1CC1", "product": "CSCS(=O)(=[OH+])NCC1CC1", "proton_affinity_kj_per_mol": 833.6}
{"substituent": "phenyl", "molecule": "CSCS(=O)(=O)NCc1ccccc1", "product": "CSCS(=O)(=[OH+])NCc1ccccc1", "proton_affinity_kj_per_mol": 839.7}
{"substituent": "methoxycarbonyl", "molecule": "COC(=O)CNS(=O)(=O)CSC", "product": "COC(=O)CNS(=O)(=[OH+])CSC", "proton_affinity_kj_per_mol": 865.6}